**Conformers, computed (gas phase, atoms numbered as in the SMILES, hydrogens last, ±0.004 eV)**

O=C([C@H]1CS[C@H]2Cc3nccnc3N[C@@H]21)[C@]12CCCC[C@H]1CCC2:

| conformer | shape | ΔE (eV) |
| --- | --- | --- |
| 1 | O1-C2-C3-C4 -108°; O1-C2-C16-C17 -29°; C2 on C16 axial; C24 on C16 equatorial; C22 on C21 axial | 0.000 |
| 2 | O1-C2-C3-C4 -50°; O1-C2-C16-C17 166°; C2 on C16 axial; C24 on C16 equatorial; C22 on C21 axial | 0.063 |
| 3 | O1-C2-C3-C4 -72°; O1-C2-C16-C17 128° | 0.087 |
| 4 | O1-C2-C3-C4 -65°; O1-C2-C16-C17 -3° | 0.087 |
| 5 | O1-C2-C3-C4 -61°; O1-C2-C16-C17 -2° | 0.101 |

C=C(/C=C/CN)[C@H]1CO1:

| conformer | shape | ΔE (eV) |
| --- | --- | --- |
| 1 | C1-C2-C3-C4 174°; C3-C4-C5-N6 -126°; C4-C5-N6-H16 67°; C1-C2-C7-C8 -77° | 0.000 |
| 2 | C1-C2-C3-C4 174°; C3-C4-C5-N6 -118°; C4-C5-N6-H16 53°; C1-C2-C7-C8 -77° | 0.008 |
| 3 | C1-C2-C3-C4 -177°; C3-C4-C5-N6 -116°; C4-C5-N6-H16 -64°; C1-C2-C7-C8 42° | 0.053 |
| 4 | C1-C2-C3-C4 -177°; C3-C4-C5-N6 0°; C4-C5-N6-H16 59°; C1-C2-C7-C8 41° | 0.057 |
| 5 | C1-C2-C3-C4 -176°; C3-C4-C5-N6 7°; C4-C5-N6-H16 -172°; C1-C2-C7-C8 42° | 0.067 |

CC#CCCC(=O)O:

| conformer | shape | ΔE (eV) |
| --- | --- | --- |
| 1 | C3-C4-C5-C6 179°; C4-C5-C6-O7 -1°; C5-C6-O8-H16 180° | 0.000 |
| 2 | C3-C4-C5-C6 180°; C4-C5-C6-O7 0°; C5-C6-O8-H16 -180° | 0.000 |
| 3 | C3-C4-C5-C6 -70°; C4-C5-C6-O7 -27°; C5-C6-O8-H16 178° | 0.024 |
| 4 | C3-C4-C5-C6 -69°; C4-C5-C6-O7 -133°; C5-C6-O8-H16 -4° | 0.137 |
| 5 | C3-C4-C5-C6 -180°; C4-C5-C6-O7 0°; C5-C6-O8-H16 0° | 0.205 |

16
CC#CCCC(=O)O conformer 1, 0.000 eV
C 3.565 0.232 -0.592
C 2.157 0.410 -0.249
C 0.996 0.571 0.038
C -0.416 0.737 0.376
C -1.225 -0.506 0.026
C -2.675 -0.348 0.382
O -3.174 0.621 0.891
O -3.388 -1.447 0.060
H 4.200 0.801 0.084
H 3.850 -0.816 -0.524
H 3.760 0.572 -1.607
H -0.523 0.953 1.439
H -0.827 1.598 -0.151
H -0.841 -1.384 0.546
H -1.158 -0.730 -1.039
H -4.299 -1.264 0.320

16
CC#CCCC(=O)O conformer 2, 0.000 eV
C -2.189 2.044 2.041
C -1.257 1.079 1.463
C -0.486 0.275 1.001
C 0.447 -0.689 0.419
C 0.644 -0.448 -1.073
C 1.602 -1.435 -1.677
O 2.168 -2.318 -1.088
O 1.768 -1.220 -2.998
H -3.145 2.017 1.522
H -2.367 1.822 3.091
H -1.793 3.055 1.970
H 0.082 -1.703 0.578
H 1.409 -0.628 0.926
H -0.302 -0.518 -1.611
H 1.026 0.555 -1.261
H 2.392 -1.890 -3.304

16
CC#CCCC(=O)O conformer 3, 0.024 eV
C 1.267 2.343 1.706
C 0.980 1.447 0.590
C 0.755 0.699 -0.329
C 0.432 -0.216 -1.423
C -0.940 -0.857 -1.237
C -0.948 -1.840 -0.098
O 0.005 -2.455 0.301
O -2.183 -1.995 0.422
H 0.941 3.357 1.483
H 0.753 2.011 2.606
H 2.335 2.367 1.916
H 0.448 0.326 -2.369
H 1.187 -0.999 -1.479
H -1.220 -1.416 -2.132
H -1.710 -0.107 -1.068
H -2.101 -2.665 1.112

16
CC#CCCC(=O)O conformer 4, 0.137 eV
C -2.432 -1.792 0.173
C -1.426 -0.838 -0.286
C -0.613 -0.040 -0.688
C 0.419 0.911 -1.108
C 1.753 0.713 -0.373
C 1.737 1.064 1.103
O 2.586 1.733 1.622
O 0.724 0.561 1.834
H -2.163 -2.197 1.147
H -2.521 -2.620 -0.527
H -3.403 -1.310 0.261
H 0.594 0.792 -2.177
H 0.060 1.929 -0.956
H 2.064 -0.329 -0.465
H 2.520 1.335 -0.825
H 0.102 0.087 1.263

C#C[C@H]1C[C@@H](c2ccccc2)CCC1=O:

| conformer | shape | ΔE (eV) |
| --- | --- | --- |
| 1 | C4-C5-C6-C7 61° | 0.000 |
| 2 | C4-C5-C6-C7 -55° | 0.105 |
| 3 | C4-C5-C6-C7 64° | 0.133 |
| 4 | C4-C5-C6-C7 70° | 0.188 |

CC(C)NN[C@]1(/N=C/c2ccccn2)SCC[C@@H](O)[C@H]1/C=N\O:

| conformer | shape | ΔE (eV) |
| --- | --- | --- |
| 1 | C1-C2-N4-N5 59°; C2-N4-N5-C6 140°; N4-N5-C6-N7 55°; N5-C6-N7-C8 -94°; N7-C8-C9-C10 2°; N5 on C6 axial; N7 on C6 equatorial; O19 on C18 equatorial; C21 on C20 axial; hydrogen bond O19-H···O23 1.96 Å | 0.000 |
| 2 | C1-C2-N4-N5 -168°; C2-N4-N5-C6 -174°; N4-N5-C6-N7 -59°; N5-C6-N7-C8 -139°; N7-C8-C9-C10 174°; N5 on C6 axial; N7 on C6 equatorial; O19 on C18 equatorial; C21 on C20 axial; hydrogen bond O19-H···O23 2.02 Å | 0.056 |
| 3 | C1-C2-N4-N5 71°; C2-N4-N5-C6 -149°; N4-N5-C6-N7 -166°; N5-C6-N7-C8 -111°; N7-C8-C9-C10 -1°; N5 on C6 equatorial; N7 on C6 axial; O19 on C18 axial; C21 on C20 equatorial; hydrogen bond N4-H···O23 2.15 Å | 0.071 |
| 4 | C1-C2-N4-N5 177°; C2-N4-N5-C6 -141°; N4-N5-C6-N7 67°; N5-C6-N7-C8 -99°; N7-C8-C9-C10 7°; N5 on C6 equatorial; N7 on C6 axial; O19 on C18 axial; C21 on C20 equatorial | 0.105 |
| 5 | C1-C2-N4-N5 70°; C2-N4-N5-C6 -170°; N4-N5-C6-N7 -59°; N5-C6-N7-C8 -140°; N7-C8-C9-C10 173°; N5 on C6 axial; N7 on C6 equatorial; O19 on C18 equatorial; C21 on C20 axial; hydrogen bond O19-H···O23 2.02 Å | 0.107 |